Conformers of C[C@H](C/C(=N\O)Nc1nnoc1F)c1c[nH]nc1CN, calculated (isolated molecules, atoms numbered as in the SMILES, hydrogens last, machine-learned potential, ±0.4 kJ/mol)

conformer,shape,energy above the lowest (kJ/mol)
1,C1-C2-C3-C4 -180°; C2-C3-C4-N5 -74°; C4-N5-O6-H27 -173°; C3-C4-N7-C8 -169°; C4-N7-C8-N9 -123°; hydrogen bond N7-H···N20 1.97 Å,0.00
2,C1-C2-C3-C4 169°; C2-C3-C4-N5 -68°; C4-N5-O6-H27 -176°; C3-C4-N7-C8 -41°; C4-N7-C8-N9 -89°,17.36
3,C1-C2-C3-C4 169°; C2-C3-C4-N5 -71°; C4-N5-O6-H27 -176°; C3-C4-N7-C8 -46°; C4-N7-C8-N9 -91°,22.84
4,C1-C2-C3-C4 178°; C2-C3-C4-N5 -82°; C4-N5-O6-H27 -177°; C3-C4-N7-C8 -167°; C4-N7-C8-N9 123°,23.83
5,C1-C2-C3-C4 -167°; C2-C3-C4-N5 -72°; C4-N5-O6-H27 -175°; C3-C4-N7-C8 -179°; C4-N7-C8-N9 -113°,31.49